Proton affinities (calculated, gas phase, 298.15 K, ±0.5 kcal/mol):

N#CC(CC=O)N=O:

{"ion_formed": "[NH+]#CC(CC=O)N=O", "atom": "N", "proton_affinity_kcal_per_mol": 187.3}
{"ion_formed": "N#CC(CC=[OH+])N=O", "atom": "O", "proton_affinity_kcal_per_mol": 182.2}

NC1CCC(C=O)C1:

{"ion_formed": "[NH3+]C1CCC(C=O)C1", "atom": "N", "proton_affinity_kcal_per_mol": 229.5}

NCCSC[N+](=O)[O-]:

{"ion_formed": "[NH3+]CCSC[N+](=O)[O-]", "atom": "N", "proton_affinity_kcal_per_mol": 221.4}
{"ion_formed": "NCC[SH+]C[N+](=O)[O-]", "atom": "S", "proton_affinity_kcal_per_mol": 192.2}